**Conformers, calculated (isolated molecules, atoms numbered as in the SMILES, hydrogens last, machine-learned potential, ±0.1 kcal/mol)**

N#C/C=N\C(=O)CCCO:

conformer,shape,ΔE (kcal/mol)
1,C3-N4-C5-O6 -56°; N4-C5-C7-C8 -140°; C5-C7-C8-C9 79°; C7-C8-C9-O10 -48°; C8-C9-O10-H18 -76°,0.00
2,C3-N4-C5-O6 -52°; N4-C5-C7-C8 -53°; C5-C7-C8-C9 -66°; C7-C8-C9-O10 65°; C8-C9-O10-H18 -160°,0.54
3,C3-N4-C5-O6 -78°; N4-C5-C7-C8 -104°; C5-C7-C8-C9 -54°; C7-C8-C9-O10 -48°; C8-C9-O10-H18 84°; hydrogen bond O10-H···O6 2.26 Å,1.05
4,C3-N4-C5-O6 -86°; N4-C5-C7-C8 171°; C5-C7-C8-C9 -72°; C7-C8-C9-O10 -61°; C8-C9-O10-H18 176°,1.13
5,C3-N4-C5-O6 -82°; N4-C5-C7-C8 178°; C5-C7-C8-C9 -178°; C7-C8-C9-O10 -59°; C8-C9-O10-H18 -176°,1.74

N#C/C=N/C(=O)CF:

conformer,shape,ΔE (kcal/mol)
1,C3-N4-C5-O6 65°; N4-C5-C7-F8 29°,0.00
2,C3-N4-C5-O6 -1°; N4-C5-C7-F8 -180°,0.12

N#C/C=N\C(=O)CF:

conformer,shape,ΔE (kcal/mol)
1,C3-N4-C5-O6 -89°; N4-C5-C7-F8 -23°,0.00
2,C3-N4-C5-O6 72°; N4-C5-C7-F8 -177°,1.30

N#C/C=N/C(=O)COc1ccccc1:

conformer,shape,ΔE (kcal/mol)
1,C3-N4-C5-O6 75°; N4-C5-C7-O8 37°; C5-C7-O8-C9 63°; C7-O8-C9-C10 -168°,0.00
2,C3-N4-C5-O6 -40°; N4-C5-C7-O8 -177°; C5-C7-O8-C9 -79°; C7-O8-C9-C10 3°,2.05
3,C3-N4-C5-O6 3°; N4-C5-C7-O8 -179°; C5-C7-O8-C9 -77°; C7-O8-C9-C10 0°,2.56

N#C/C=N\C(=O)COc1ccccc1:

conformer,shape,ΔE (kcal/mol)
1,C3-N4-C5-O6 -64°; N4-C5-C7-O8 -28°; C5-C7-O8-C9 -69°; C7-O8-C9-C10 176°,0.00
2,C3-N4-C5-O6 89°; N4-C5-C7-O8 33°; C5-C7-O8-C9 -179°; C7-O8-C9-C10 0°,1.23
3,C3-N4-C5-O6 -103°; N4-C5-C7-O8 0°; C5-C7-O8-C9 79°; C7-O8-C9-C10 -4°,1.23
4,C3-N4-C5-O6 -101°; N4-C5-C7-O8 8°; C5-C7-O8-C9 76°; C7-O8-C9-C10 176°,1.26

N#CCC(=O)/N=C/[C@H]1CO1:

conformer,shape,ΔE (kcal/mol)
1,C2-C3-C4-O5 137°; C3-C4-N6-C7 126°; N6-C7-C8-C9 143°,0.00
2,C2-C3-C4-O5 -135°; C3-C4-N6-C7 -132°; N6-C7-C8-C9 143°,0.30
3,C2-C3-C4-O5 -7°; C3-C4-N6-C7 -141°; N6-C7-C8-C9 146°,0.54
4,C2-C3-C4-O5 11°; C3-C4-N6-C7 145°; N6-C7-C8-C9 144°,0.98